## Electron affinities of radicals (calculated, isolated molecules, 298.15 K, machine-learned potential, ±1.8 kJ/mol)

radical: anion | electron affinity (kJ/mol)
[NH]C(=N)Cc1ccco1: N=C([NH-])Cc1ccco1 | 220.3
COC(=O)[CH]C(=N)O: COC(=O)[CH-]C(=N)O | 259.7
CCCC(=N)[O]: CCCC(=N)[O-] | 271.0
CP(C)CC(=N)[O]: CP(C)CC(=N)[O-] | 272.5
CC(C)CC(=N)[O]: CC(C)CC(=N)[O-] | 275.6
COCC(=N)[O]: COCC(=N)[O-] | 289.2
COC(=O)CC(=N)[O]: COC(=O)CC(=N)[O-] | 302.9